**Calculated proton affinities (gas phase, 298.15 K, ±0.6 kcal/mol)**

**C=Cc1cccc(NC(=O)CS)c1**

ion formed: atom; proton affinity (kcal/mol)
C=Cc1cccc(NC(=[OH+])CS)c1: O; 213.6
C=Cc1cccc(NC(=O)C[SH2+])c1: S; 191.3

**C=Cc1cccc(NC(=O)CSC)c1**

C=Cc1cccc(NC(=[OH+])CSC)c1: O; 214.4

**CC(=O)CC(=O)Nc1cccc(Br)c1**

CC(=O)CC(=[OH+])Nc1cccc(Br)c1: O; 213.9

**CC(=O)CC(=O)Nc1cccc(C(=O)O)c1**

CC(=O)CC(=[OH+])Nc1cccc(C(=O)O)c1: O; 216.2
CC(=O)CC(=O)Nc1cccc(C(O)=[OH+])c1: O; 206.6